Binding of pairs of molecules, computed (gas phase, best geometry found, against the relaxed molecules far apart, ±0.004 eV)

pair: interaction energy (eV)
FCCBr with water, O: -0.236